Geometry, calculated (gas phase, Å, at the energy minimum):

17
C4H9NO2S
H 0.3923 1.7641 1.3331
H 0.9311 1.7416 -0.4320
H -2.9107 0.0543 0.5818
C 0.2724 1.3636 0.3371
C -2.2530 0.8934 0.7998
H -1.9541 0.8359 1.8443
H 1.7049 -2.2867 0.6983
C 2.0596 -1.6655 -0.1173
O 1.1421 -0.0957 -1.9712
N 0.0117 -0.0905 0.3249
O -0.2633 -1.9935 -1.2472
H 2.6993 -0.8648 0.2420
H -1.2277 0.8951 -1.1551
S 0.6696 -0.9618 -0.9304
C -1.0472 0.8534 -0.0870
H 2.5799 -2.2608 -0.8631
H -2.8069 1.8180 0.6420
SMILES: C[C@H]1C[N@]1S(C)(=O)=O